Proton affinities of C#Cc1ccnc(C2CC2)n1 (computed, isolated molecules, 298.15 K, ±0.5 kcal/mol):

| ion formed | atom | proton affinity (kcal/mol) |
| --- | --- | --- |
| C#Cc1ccnc(C2CC2)[nH+]1 | N | 219.4 |
| C#Cc1cc[nH+]c(C2CC2)n1 | N | 219.2 |